Calculated conformers (gas phase, atoms numbered as in the SMILES, hydrogens last, from a machine-learned potential, ±0.1 kcal/mol):

COC(=O)[C@H]1CCC=C[C@@H]1C(C)=O:

conformer: shape | energy above the lowest (kcal/mol)
- 1: C1-O2-C3-O4 -1°; O2-C3-C5-C6 65°; C9-C10-C11-C12 84° | 0.00
- 2: C1-O2-C3-O4 2°; O2-C3-C5-C6 -140°; C9-C10-C11-C12 89° | 1.44
- 3: C1-O2-C3-O4 3°; O2-C3-C5-C6 -125°; C9-C10-C11-C12 83° | 1.46
- 4: C1-O2-C3-O4 -4°; O2-C3-C5-C6 161°; C9-C10-C11-C12 -70° | 1.73

C=C/C=C\C=C/c1ccc(F)cc1:

- 1: C1-C2-C3-C4 -180°; C3-C4-C5-C6 -174°; C5-C6-C7-C8 -142° | 0.00
- 2: C1-C2-C3-C4 -37°; C3-C4-C5-C6 168°; C5-C6-C7-C8 -37° | 2.49
- 3: C1-C2-C3-C4 175°; C3-C4-C5-C6 -51°; C5-C6-C7-C8 148° | 2.88

C=C/C=C\C=C\c1ccc(F)cc1:

- 1: C1-C2-C3-C4 180°; C3-C4-C5-C6 -180°; C5-C6-C7-C8 180° | 0.00
- 2: C1-C2-C3-C4 -41°; C3-C4-C5-C6 175°; C5-C6-C7-C8 -6° | 2.96
- 3: C1-C2-C3-C4 174°; C3-C4-C5-C6 -39°; C5-C6-C7-C8 -16° | 3.36

CCC(=O)OC(=O)CCl:

- 1: C1-C2-C3-O4 1°; C2-C3-O5-C6 -164°; C3-O5-C6-O7 -141°; O5-C6-C8-Cl9 39° | 0.00
- 2: C1-C2-C3-O4 -108°; C2-C3-O5-C6 -167°; C3-O5-C6-O7 -139°; O5-C6-C8-Cl9 40° | 0.74
- 3: C1-C2-C3-O4 -116°; C2-C3-O5-C6 165°; C3-O5-C6-O7 139°; O5-C6-C8-Cl9 -39° | 1.04
- 4: C1-C2-C3-O4 -2°; C2-C3-O5-C6 -76°; C3-O5-C6-O7 -7°; O5-C6-C8-Cl9 -71° | 1.34
- 5: C1-C2-C3-O4 -3°; C2-C3-O5-C6 -174°; C3-O5-C6-O7 -151°; O5-C6-C8-Cl9 156° | 1.63

COC(=O)[C@H]1CC[C@H](C#N)[C@@H](C(=O)O)C1:

- 1: C1-O2-C3-O4 1°; O2-C3-C5-C6 73°; C8-C11-C12-O13 30°; C11-C12-O14-H26 -178°; C3 on C5 equatorial; C9 on C8 equatorial; C12 on C11 equatorial | 0.00
- 2: C1-O2-C3-O4 -1°; O2-C3-C5-C6 162°; C8-C11-C12-O13 34°; C11-C12-O14-H26 -178°; C3 on C5 equatorial; C9 on C8 equatorial; C12 on C11 equatorial | 0.12
- 3: C1-O2-C3-O4 1°; O2-C3-C5-C6 77°; C8-C11-C12-O13 -147°; C11-C12-O14-H26 179°; C3 on C5 equatorial; C9 on C8 equatorial; C12 on C11 equatorial | 0.82
- 4: C1-O2-C3-O4 0°; O2-C3-C5-C6 -62°; C8-C11-C12-O13 31°; C11-C12-O14-H26 -178°; C3 on C5 equatorial; C9 on C8 equatorial; C12 on C11 equatorial | 0.83
- 5: C1-O2-C3-O4 -1°; O2-C3-C5-C6 169°; C8-C11-C12-O13 -144°; C11-C12-O14-H26 179°; C3 on C5 equatorial; C9 on C8 equatorial; C12 on C11 equatorial | 0.91

COC(=O)[C@H]1CC[C@@H](C#N)[C@H](C(=O)O)C1:

- 1: C1-O2-C3-O4 -1°; O2-C3-C5-C6 166°; C8-C11-C12-O13 7°; C11-C12-O14-H26 -178°; C3 on C5 equatorial; C9 on C8 axial; C12 on C11 axial | 0.00
- 2: C1-O2-C3-O4 1°; O2-C3-C5-C6 64°; C8-C11-C12-O13 -131°; C11-C12-O14-H26 177°; C3 on C5 equatorial; C9 on C8 axial; C12 on C11 axial | 0.17
- 3: C1-O2-C3-O4 0°; O2-C3-C5-C6 172°; C8-C11-C12-O13 -134°; C11-C12-O14-H26 178°; C3 on C5 equatorial; C9 on C8 axial; C12 on C11 axial | 0.50
- 4: C1-O2-C3-O4 0°; O2-C3-C5-C6 61°; C8-C11-C12-O13 5°; C11-C12-O14-H26 1°; C3 on C5 equatorial; C9 on C8 axial; C12 on C11 axial | 4.53
- 5: C1-O2-C3-O4 -1°; O2-C3-C5-C6 151°; C8-C11-C12-O13 -25°; C11-C12-O14-H26 177° | 4.99